## Bonds broken and formed, calculated (gas phase, 298.15 K, bond dissociation enthalpies in kcal/mol, machine-learned potential, ±0.6 kcal/mol)

COP(=O)(OC)Oc1ccccc1 (dimethoxyphosphoryloxybenzene) + [H][H] (hydrogen) → COP(=O)(O)OC + c1ccccc1 (benzene); broken O-C in COP(=O)(OC)Oc1ccccc1 (dimethoxyphosphoryloxybenzene) 105.2, H-H in [H][H] (hydrogen) 104.1; formed O-H in COP(=O)(O)OC 113.7, C-H in c1ccccc1 (benzene) 112.6; ΔH 209.3 - 226.3 = -17.0 kcal/mol